# Geometry and vibrations (calculated, gas phase, Å, at the energy minimum)

## C=Cc1c(C(C)=O)sc(CCCc2cnc3ccccc3n2)c1N, C19H19N3OS

Frequencies (harmonic, cm-1): 23, 40, 44, 52, 60, 65, 110, 119, 126, 133, 156, 180, 192, 211, 224, 244, 272, 294, 299, 323, 352, 359, 375, 384, 418, 432, 455, 479, 486, 497, 499, 538, 542, 554, 584, 601, 614, 615, 640, 669, 706, 752, 774, 779, 784, 800, 808, 834, 869, 887, 903, 914, 928, 949, 968, 980, 985, 1003, 1003, 1018, 1023, 1032, 1041, 1047, 1069, 1077, 1112, 1139, 1146, 1192, 1218, 1222, 1233, 1236, 1239, 1288, 1299, 1300, 1309, 1330, 1369, 1373, 1381, 1390, 1396, 1404, 1440, 1444, 1465, 1472, 1480, 1485, 1487, 1495, 1501, 1505, 1533, 1596, 1606, 1619, 1658, 1664, 1670, 1719, 3026, 3036, 3041, 3051, 3072, 3082, 3098, 3112, 3148, 3159, 3162, 3184, 3193, 3200, 3202, 3211, 3241, 3518, 3611
Zero-point energy: 9.358 eV
Entropy at 298.15 K (vibrations below 60 cm^-1 counted as 60): 642.1 J/(mol K)
Rotational constants (GHz): 0.293, 0.261, 0.199

43
C=Cc1c(C(C)=O)sc(CCCc2cnc3ccccc3n2)c1N
C -2.982 1.455 0.135
H 0.444 -3.260 -4.163
H 2.600 -1.300 -0.446
H 3.624 2.890 1.708
C 0.553 -1.585 0.201
C 2.445 1.726 -1.247
C 0.622 2.097 0.338
H -3.516 0.971 -0.686
O 1.873 -2.703 -2.197
C -0.437 -1.117 1.124
C -1.723 -1.250 0.649
C -1.527 1.590 -0.227
H -4.216 0.861 1.795
N -0.697 2.040 0.683
C -1.072 1.235 -1.533
C -2.997 -0.832 1.318
H -0.570 -1.853 -3.776
H -0.743 0.207 2.600
C 1.067 1.696 -0.942
C 2.595 -1.692 1.610
H 2.754 1.405 -2.232
C 3.345 2.147 -0.302
H 2.045 -1.978 2.496
C -0.023 -2.059 -0.968
H 3.669 -1.614 1.695
C 0.666 -2.543 -2.176
H -1.024 -3.445 -3.171
H -3.836 -1.251 0.759
H -2.535 1.111 2.192
H 4.401 2.167 -0.530
C 1.567 2.538 1.292
S -1.736 -1.961 -0.907
C 2.902 2.558 0.976
N 0.183 1.275 -1.894
C -3.200 0.687 1.439
H -3.399 2.458 0.244
H 0.822 -0.272 2.432
N -0.141 -0.573 2.375
H 1.205 2.848 2.263
C -0.176 -2.799 -3.402
C 1.997 -1.503 0.427
H -1.792 0.898 -2.270
H -3.036 -1.271 2.318

## C=Cc1cccc(OCS(C)(=O)=O)c1, C10H12O3S

Frequencies (harmonic, cm-1): 31, 37, 52, 71, 142, 168, 187, 205, 230, 252, 291, 337, 350, 431, 448, 452, 490, 525, 542, 559, 572, 674, 697, 725, 730, 792, 807, 890, 909, 913, 938, 954, 971, 988, 1006, 1015, 1017, 1074, 1099, 1109, 1172, 1180, 1198, 1254, 1295, 1308, 1339, 1339, 1356, 1357, 1383, 1455, 1462, 1464, 1466, 1484, 1526, 1634, 1652, 1682, 3054, 3064, 3129, 3151, 3159, 3171, 3181, 3183, 3198, 3214, 3228, 3245
Zero-point energy: 5.559 eV
Entropy at 298.15 K (vibrations below 60 cm^-1 counted as 60): 491.1 J/(mol K)
Rotational constants (GHz): 1.058, 0.389, 0.307

26
C=Cc1cccc(OCS(C)(=O)=O)c1
C -0.722 1.143 -1.751
S -0.175 -1.545 2.414
C -0.319 0.566 -0.539
H -3.019 0.033 -0.611
H -1.055 0.161 0.136
O 1.512 -0.080 0.931
H 1.824 -2.542 3.155
C 2.001 0.933 -1.125
H -2.348 1.833 -3.003
C 1.601 1.502 -2.323
H -0.044 0.764 2.037
C 0.249 1.616 -2.632
O -1.081 -1.816 1.336
C 0.717 -0.017 2.076
C -3.160 0.658 -1.483
C 1.028 0.476 -0.239
H 2.346 1.868 -3.015
C 1.102 -2.759 2.373
H 1.562 -2.750 1.390
H -4.172 0.787 -1.836
H 3.043 0.847 -0.856
O -0.667 -1.416 3.755
H 1.365 0.142 2.936
H -0.057 2.066 -3.567
C -2.140 1.240 -2.120
H 0.611 -3.711 2.561

## N#C[C@@H](Br)NC(=O)c1ccccc1, C9H7BrN2O

Frequencies (harmonic, cm-1): 29, 37, 65, 86, 130, 167, 194, 273, 322, 362, 408, 411, 436, 480, 530, 579, 624, 653, 692, 701, 721, 810, 863, 866, 950, 997, 1008, 1016, 1018, 1047, 1091, 1110, 1166, 1178, 1202, 1240, 1268, 1330, 1346, 1355, 1483, 1517, 1541, 1631, 1652, 1756, 2298, 3154, 3182, 3191, 3202, 3211, 3217, 3629
Zero-point energy: 3.932 eV
Entropy at 298.15 K (vibrations below 60 cm^-1 counted as 60): 465.0 J/(mol K)
Rotational constants (GHz): 1.231, 0.279, 0.252

20
N#C[C@@H](Br)NC(=O)c1ccccc1
H 2.244 0.884 1.164
H 1.025 -0.918 -3.276
C 2.983 0.192 -0.741
C 0.310 -0.257 -1.368
C -3.900 -0.015 1.295
H 3.403 -0.541 -2.714
C 0.658 0.246 -0.114
C -0.350 0.567 0.933
Br -2.333 -1.236 3.249
H 4.022 0.366 -0.498
N -4.965 -0.116 0.857
C -2.541 0.108 1.812
C 1.299 -0.537 -2.303
H -2.383 1.059 2.309
C 1.998 0.480 0.193
H -0.727 -0.400 -1.640
O -0.130 1.316 1.862
C 2.635 -0.318 -1.988
H -1.661 -0.845 0.188
N -1.586 -0.035 0.780

## O=P(O)(O)O/C=C/C1CCC1, C6H11O4P

Frequencies (harmonic, cm-1): 24, 37, 72, 89, 134, 150, 209, 247, 259, 267, 374, 384, 425, 445, 465, 493, 545, 646, 785, 792, 844, 873, 914, 938, 941, 948, 963, 967, 995, 1041, 1051, 1064, 1094, 1157, 1198, 1204, 1238, 1257, 1258, 1267, 1284, 1292, 1320, 1351, 1398, 1482, 1492, 1517, 1724, 3054, 3057, 3063, 3070, 3118, 3121, 3136, 3163, 3196, 3855, 3857
Zero-point energy: 4.749 eV
Entropy at 298.15 K (vibrations below 60 cm^-1 counted as 60): 462.0 J/(mol K)
Rotational constants (GHz): 3.033, 0.339, 0.334

22
O=P(O)(O)O/C=C/C1CCC1
P -3.011 0.015 -1.974
H -2.511 1.090 -3.735
O -2.266 0.185 -0.594
H -0.760 -1.180 -1.074
H 3.723 -0.891 1.375
C 1.676 -0.640 2.100
H 3.610 0.470 2.505
C -0.979 -0.323 -0.452
C 2.423 0.681 0.586
H 2.109 1.674 0.906
C 1.231 -0.308 0.653
O -4.481 0.432 -1.595
C -0.140 0.214 0.424
O -2.506 1.265 -2.790
H 2.959 0.762 -0.357
O -2.854 -1.273 -2.632
H -0.466 1.073 1.001
H 1.583 -1.671 2.434
C 3.077 -0.098 1.747
H 1.170 0.014 2.812
H -5.010 -0.330 -1.344
H 1.424 -1.163 0.004

## O=P(O)(O)O/C=C\C1CCC1, C6H11O4P

Frequencies (harmonic, cm-1): 14, 35, 65, 82, 152, 171, 177, 230, 261, 353, 372, 402, 452, 463, 488, 539, 582, 661, 760, 777, 795, 861, 912, 934, 936, 941, 948, 954, 991, 1040, 1042, 1056, 1106, 1111, 1187, 1205, 1237, 1257, 1264, 1267, 1286, 1289, 1353, 1361, 1445, 1483, 1492, 1517, 1721, 3055, 3058, 3071, 3091, 3119, 3122, 3136, 3167, 3214, 3847, 3858
Zero-point energy: 4.759 eV
Entropy at 298.15 K (vibrations below 60 cm^-1 counted as 60): 459.3 J/(mol K)
Rotational constants (GHz): 2.489, 0.395, 0.390

22
O=P(O)(O)O/C=C\C1CCC1
H 2.555 -3.826 0.409
C -1.271 2.256 -0.229
C -0.493 1.031 0.317
H 1.530 -3.220 -2.968
C -0.309 -1.336 -0.485
H -0.716 -2.315 -0.692
O 3.318 -1.996 -1.503
O 1.220 -3.348 -2.067
H 0.558 1.107 0.045
O 1.030 -1.168 -0.817
H -2.053 -0.531 0.231
C -0.715 1.611 1.738
H -0.931 2.691 -1.166
H 0.092 1.502 2.458
H -2.335 2.030 -0.304
P 1.992 -2.386 -1.066
C -1.010 -0.327 0.020
H -1.637 1.218 2.169
O 1.863 -3.169 0.296
H -1.719 3.631 1.516
H -0.021 3.553 1.010
C -0.951 2.991 1.089

## CCCCO[C@@]12CNC[C@@H]1[C@@H]([N+](=O)[O-])[C@@H](OC)C2, C12H22N2O4

Frequencies (harmonic, cm-1): 25, 28, 49, 68, 86, 96, 116, 133, 146, 152, 165, 194, 228, 233, 261, 264, 282, 341, 359, 360, 398, 433, 479, 499, 508, 554, 608, 632, 697, 717, 762, 802, 809, 822, 872, 885, 899, 918, 956, 970, 974, 984, 1000, 1013, 1016, 1034, 1060, 1084, 1101, 1106, 1132, 1138, 1150, 1164, 1176, 1183, 1185, 1190, 1214, 1231, 1249, 1253, 1272, 1275, 1278, 1295, 1298, 1310, 1326, 1331, 1350, 1359, 1372, 1383, 1396, 1407, 1412, 1422, 1440, 1444, 1484, 1494, 1497, 1499, 1502, 1509, 1512, 1516, 1518, 1524, 1530, 1611, 2981, 2982, 2988, 3010, 3018, 3028, 3036, 3041, 3043, 3066, 3073, 3083, 3084, 3092, 3094, 3113, 3117, 3126, 3131, 3142, 3150, 3540
Zero-point energy: 9.482 eV
Entropy at 298.15 K (vibrations below 60 cm^-1 counted as 60): 579.0 J/(mol K)
Rotational constants (GHz): 0.641, 0.239, 0.217

40
CCCCO[C@@]12CNC[C@@H]1[C@@H]([N+](=O)[O-])[C@@H](OC)C2
H -0.746 -4.137 -4.246
H 3.720 1.005 2.963
H -0.184 -0.159 -2.515
H 1.732 -0.517 -0.200
O -0.042 0.270 4.545
C -1.964 -1.366 -2.500
H 2.431 0.872 4.190
H -0.864 3.459 1.707
H 0.455 3.835 -0.383
H -0.070 -1.592 -1.483
O 2.242 -0.385 2.542
H -2.543 -2.456 -4.247
C 0.229 1.072 2.382
H 0.495 -1.219 0.867
H -1.732 2.953 0.241
C -0.758 1.317 1.237
H 0.445 1.957 2.972
C -0.835 2.786 0.851
H -1.509 -4.110 -2.658
C -1.620 -2.224 -3.713
H -2.525 -1.956 -1.772
C 1.493 0.463 1.721
C -0.143 0.634 -0.016
H -1.724 0.874 1.458
O -1.179 -0.042 -0.698
N -0.304 0.076 3.367
H 1.403 1.650 -1.239
C -0.912 -3.526 -3.359
H -1.004 -1.645 -4.406
C -0.741 -0.796 -1.815
C 0.950 -0.289 0.521
H -2.604 -0.535 -2.798
O -0.931 -0.878 2.937
H 3.624 -0.427 4.014
H 0.059 -3.349 -2.898
C 0.401 1.823 -0.847
C 3.043 0.317 3.478
N 0.405 2.945 0.094
H -0.288 1.980 -1.685
H 2.096 1.317 1.392